# Proton affinities, computed (isolated molecules, 298.15 K, from a machine-learned potential, ±2 kJ/mol)

## CC(=O)C1COC(S)C1

{"ion_formed": "CC(=[OH+])C1COC(S)C1", "atom": "O", "proton_affinity_kj_per_mol": 858.6}
{"ion_formed": "CC(=O)C1C[OH+]C(S)C1", "atom": "O", "proton_affinity_kj_per_mol": 847.6}

## NC(=O)CNC(=O)c1cccc(C(N)=O)c1

{"ion_formed": "NC(=O)CNC(=[OH+])c1cccc(C(N)=O)c1", "atom": "O", "proton_affinity_kj_per_mol": 934.3}
{"ion_formed": "NC(=O)CNC(=O)c1cccc(C(N)=[OH+])c1", "atom": "O", "proton_affinity_kj_per_mol": 917.9}